**Electron affinities of radicals, computed (isolated molecules, 298.15 K, from a machine-learned potential, ±0.5 kcal/mol)**

{"radical": "N#C[C](N)C(=O)NCS", "anion": "N#C[C-](N)C(=O)NCS", "electron_affinity_kcal_per_mol": 47.7}
{"radical": "N#CC(N)C(=O)[N]CS", "anion": "N#CC(N)C(=O)[N-]CS", "electron_affinity_kcal_per_mol": 86.1}
{"radical": "N#CC(N)C(=O)NC[S]", "anion": "N#CC(N)C(=O)NC[S-]", "electron_affinity_kcal_per_mol": 64.8}
{"radical": "CC(C)(C)C1[CH]C(=O)N(Br)C1", "anion": "CC(C)(C)C1[CH-]C(=O)N(Br)C1", "electron_affinity_kcal_per_mol": 48.1}
{"radical": "CCCOC(=O)[C](O)C(C)(C)C", "anion": "CCCOC(=O)[C-](O)C(C)(C)C", "electron_affinity_kcal_per_mol": 27.8}
{"radical": "CCCOC(=O)C([O])C(C)(C)C", "anion": "CCCOC(=O)C([O-])C(C)(C)C", "electron_affinity_kcal_per_mol": 55.9}